Computed geometry and vibrations (gas phase, Å, at the energy minimum):

**OCCCC=C=CCF, C7H11FO**

Vibrational wavenumbers, cm⁻¹: 53, 64, 87, 121, 146, 190, 224, 314, 352, 363, 401, 483, 533, 677, 715, 805, 861, 889, 901, 943, 970, 1040, 1051, 1088, 1113, 1116, 1150, 1185, 1246, 1269, 1280, 1306, 1365, 1389, 1410, 1412, 1427, 1468, 1479, 1489, 1510, 1515, 2036, 3006, 3027, 3035, 3052, 3074, 3086, 3090, 3099, 3143, 3153, 3828
Zero-point energy: 442.8 kJ/mol
Entropy at 298.15 K (vibrations below 60 cm^-1 counted as 60): 420.6 J/(mol K)
Rotational constants (GHz): 2.367, 1.040, 0.784

20
C7H11FO
O 1.5485 -1.3658 0.5358
C 2.0258 -0.0685 0.8453
C 1.1536 0.6764 1.8451
C -0.1591 1.2074 1.2699
C -1.0950 0.1201 0.8163
C -1.5479 0.0066 -0.4046
C -1.9372 -0.1253 -1.6457
C -1.1723 -0.9227 -2.6570
F 0.0133 -1.3927 -2.1155
H 0.8602 -1.2900 -0.1294
H 3.0174 -0.2104 1.2735
H 2.1444 0.5283 -0.0654
H 0.9528 0.0110 2.6874
H 1.7243 1.5238 2.2332
H -0.6645 1.8015 2.0348
H 0.0478 1.8738 0.4307
H -1.3980 -0.6166 1.5535
H -2.8501 0.3441 -1.9943
H -0.9182 -0.3126 -3.5239
H -1.7457 -1.7884 -2.9896

**OCCCC=C=Cc1ccc(F)cc1, C12H13FO**

Vibrational wavenumbers, cm⁻¹: 26, 29, 36, 74, 91, 153, 165, 217, 247, 286, 296, 325, 372, 412, 420, 425, 499, 517, 581, 641, 671, 694, 741, 778, 788, 828, 849, 855, 864, 899, 933, 957, 958, 978, 1033, 1064, 1089, 1108, 1112, 1139, 1160, 1175, 1221, 1246, 1266, 1288, 1311, 1319, 1328, 1338, 1388, 1410, 1421, 1428, 1472, 1484, 1496, 1517, 1552, 1640, 1657, 2009, 3018, 3025, 3031, 3060, 3079, 3096, 3133, 3141, 3183, 3186, 3215, 3216, 3842
Zero-point energy: 577.2 kJ/mol
Entropy at 298.15 K (vibrations below 60 cm^-1 counted as 60): 493.2 J/(mol K)
Rotational constants (GHz): 1.556, 0.233, 0.224

27
C12H13FO
O 1.6571 -1.8770 4.1873
C 0.9385 -2.2312 3.0130
C 0.7187 -1.0530 2.0827
C -0.0943 0.0531 2.7326
C -0.2999 1.2589 1.8540
C 0.1697 1.3828 0.6397
C 0.6301 1.4814 -0.5870
C -0.0927 1.0491 -1.7929
C -1.3770 0.4990 -1.7274
C -2.0402 0.0980 -2.8766
C -1.4052 0.2519 -4.0982
F -2.0457 -0.1358 -5.2140
C -0.1383 0.7902 -4.2058
C 0.5121 1.1875 -3.0427
H 2.5454 -1.6270 3.9267
H 1.4469 -3.0404 2.4825
H -0.0175 -2.6171 3.3655
H 0.2156 -1.4041 1.1779
H 1.6868 -0.6585 1.7609
H -1.0745 -0.3361 3.0236
H 0.3891 0.3670 3.6596
H -0.8757 2.0803 2.2691
H 1.6135 1.9131 -0.7408
H -1.8567 0.3894 -0.7642
H -3.0321 -0.3270 -2.8401
H 0.3213 0.8936 -5.1772
H 1.5051 1.6118 -3.1081

**OCCCC=C=Cc1ccccc1, C12H14O**

Vibrational wavenumbers, cm⁻¹: 28, 30, 45, 84, 107, 148, 187, 232, 269, 285, 315, 354, 410, 426, 490, 503, 623, 627, 668, 697, 714, 768, 799, 824, 856, 866, 899, 931, 941, 961, 988, 1004, 1017, 1048, 1072, 1098, 1104, 1113, 1144, 1172, 1180, 1197, 1223, 1244, 1286, 1298, 1320, 1332, 1339, 1357, 1413, 1442, 1457, 1481, 1491, 1498, 1528, 1534, 1630, 1650, 2009, 3000, 3020, 3037, 3051, 3073, 3094, 3131, 3140, 3173, 3177, 3187, 3196, 3207, 3861
Zero-point energy: 598.7 kJ/mol
Entropy at 298.15 K (vibrations below 60 cm^-1 counted as 60): 476.3 J/(mol K)
Rotational constants (GHz): 1.531, 0.324, 0.298

27
C12H14O
O -4.0595 -1.2154 -0.5910
C -3.7523 0.1722 -0.6720
C -2.3899 0.3868 -0.0535
C -2.3559 -0.0033 1.4147
C -1.0122 0.1955 2.0657
C 0.0304 0.7185 1.4753
C 1.0765 1.2230 0.8605
C 2.0601 0.4408 0.0959
C 3.1432 1.0938 -0.4946
C 4.0883 0.3843 -1.2277
C 3.9618 -0.9905 -1.3808
C 2.8836 -1.6510 -0.7952
C 1.9409 -0.9435 -0.0645
H -4.9237 -1.3587 -0.9781
H -3.7435 0.5012 -1.7142
H -4.5036 0.7602 -0.1344
H -2.1146 1.4373 -0.1669
H -1.6519 -0.1969 -0.6074
H -2.6463 -1.0497 1.5196
H -3.1019 0.5755 1.9682
H -0.9126 -0.1222 3.0992
H 1.2419 2.2944 0.9085
H 3.2438 2.1650 -0.3767
H 4.9213 0.9060 -1.6775
H 4.6941 -1.5445 -1.9507
H 2.7786 -2.7207 -0.9110
H 1.1036 -1.4578 0.3886

**SC=C=CCOc1ccccc1, C10H10OS**

Vibrational wavenumbers, cm⁻¹: 31, 55, 71, 116, 183, 204, 242, 271, 286, 361, 423, 473, 514, 524, 537, 572, 622, 706, 712, 744, 767, 797, 840, 877, 905, 952, 977, 983, 998, 1014, 1042, 1061, 1085, 1108, 1136, 1170, 1195, 1250, 1265, 1294, 1332, 1359, 1390, 1430, 1490, 1517, 1532, 1635, 1650, 2014, 2695, 3059, 3118, 3150, 3180, 3181, 3188, 3204, 3211, 3221
Zero-point energy: 448.1 kJ/mol
Entropy at 298.15 K (vibrations below 60 cm^-1 counted as 60): 446.6 J/(mol K)
Rotational constants (GHz): 1.130, 0.585, 0.408

22
C10H10OS
S -3.1574 -0.6936 -1.4473
C -2.6127 0.9458 -1.8114
C -1.7562 1.6300 -1.1007
C -0.8510 2.2474 -0.3853
C 0.6250 2.1230 -0.6503
O 1.2963 1.4928 0.4330
C 1.1247 0.1483 0.5967
C 1.6593 -0.3806 1.7724
C 1.5639 -1.7386 2.0287
C 0.9326 -2.5875 1.1212
C 0.4038 -2.0556 -0.0454
C 0.4926 -0.6902 -0.3183
H -2.3687 -0.8717 -0.3800
H -3.0608 1.3595 -2.7049
H -1.1460 2.8651 0.4559
H 1.0811 3.1084 -0.7133
H 0.8091 1.5963 -1.5870
H 2.1463 0.2904 2.4653
H 1.9834 -2.1368 2.9420
H 0.8568 -3.6457 1.3234
H -0.0883 -2.6986 -0.7623
H 0.0662 -0.3082 -1.2326

**SCC=C=CC1CCC1, C8H12S**

Vibrational wavenumbers, cm⁻¹: 32, 45, 86, 136, 156, 203, 240, 307, 363, 385, 536, 568, 663, 694, 756, 764, 794, 808, 887, 912, 938, 947, 961, 989, 1032, 1048, 1092, 1130, 1161, 1200, 1205, 1242, 1255, 1259, 1268, 1273, 1284, 1316, 1366, 1452, 1478, 1482, 1491, 1517, 2019, 2702, 3045, 3059, 3063, 3066, 3071, 3119, 3123, 3129, 3135, 3137, 3157
Zero-point energy: 463.8 kJ/mol
Entropy at 298.15 K (vibrations below 60 cm^-1 counted as 60): 421.4 J/(mol K)
Rotational constants (GHz): 2.402, 0.631, 0.542

21
C8H12S
S 0.8369 1.3565 -3.4958
C -0.8193 0.9622 -2.8505
C -0.8903 -0.4137 -2.2637
C -1.1364 -0.6337 -0.9962
C -1.3453 -0.8310 0.2811
C -0.2537 -0.8737 1.3044
C 1.1967 -0.5571 0.8917
C 1.3796 0.1516 2.2512
C -0.1566 0.2807 2.3371
H 1.4854 1.1757 -2.3399
H -1.1216 1.7108 -2.1235
H -1.4699 1.0474 -3.7209
H -0.6999 -1.2462 -2.9310
H -2.3644 -0.9646 0.6306
H -0.2901 -1.8264 1.8373
H 1.2057 0.1600 0.0704
H 1.8506 -1.3898 0.6443
H 1.9659 1.0665 2.2714
H 1.7612 -0.5331 3.0067
H -0.6355 0.1437 3.3039
H -0.4990 1.2141 1.8911

**[SiH3]C=C=CCC1CC1, C7H12Si**

Vibrational wavenumbers, cm⁻¹: 33, 62, 91, 107, 150, 194, 264, 343, 409, 453, 555, 603, 629, 737, 780, 782, 816, 839, 877, 901, 927, 945, 958, 976, 995, 1046, 1050, 1076, 1116, 1137, 1156, 1203, 1224, 1228, 1270, 1308, 1412, 1426, 1473, 1485, 1519, 2002, 2245, 2248, 2267, 3020, 3083, 3124, 3140, 3146, 3147, 3163, 3228, 3241
Zero-point energy: 428.3 kJ/mol
Entropy at 298.15 K (vibrations below 60 cm^-1 counted as 60): 415.7 J/(mol K)
Rotational constants (GHz): 4.657, 0.568, 0.543

20
C7H12Si
Si 1.2467 -0.5089 3.6234
C 1.6814 -1.3828 2.0457
C 1.3600 -0.8781 0.8797
C 1.0011 -0.3492 -0.2617
C -0.3263 -0.6064 -0.9252
C -1.0815 0.6742 -1.1738
C -0.7566 1.4793 -2.3987
C -2.0654 0.7404 -2.3037
H 0.4153 -1.3800 4.4786
H 0.5028 0.7203 3.2957
H 2.4658 -0.1650 4.3824
H 2.2085 -2.3324 2.0685
H 1.6856 0.3287 -0.7603
H -0.1611 -1.1033 -1.8859
H -0.9148 -1.2863 -0.3082
H -1.3290 1.2376 -0.2840
H -0.0070 1.0806 -3.0675
H -0.7766 2.5557 -2.3291
H -2.9642 1.3211 -2.1661
H -2.1847 -0.1458 -2.9096